# Bonds broken and formed, calculated (isolated molecules, 298.15 K, bond dissociation enthalpies in kJ/mol, from a machine-learned potential, ±2 kJ/mol)

CCCNS(=O)(=O)CSC + ClCl (chlorine) → CCCl (chloroethane) + CSCS(=O)(=O)NCCl: ΔH -97.4 kJ/mol
  broken: C-C in CCCNS(=O)(=O)CSC 354.1, Cl-Cl in ClCl (chlorine) 242.0
  formed: C-Cl in CCCl (chloroethane) 354.2, C-Cl in CSCS(=O)(=O)NCCl 339.3

CCCNS(=O)(=O)C[N+](=O)[O-] + F (hydrogen fluoride) → CCCNS(=O)(=O)CF + O=[NH+][O-]: ΔH 56.4 kJ/mol
  broken: C-N in CCCNS(=O)(=O)C[N+](=O)[O-] 237.3, F-H in F (hydrogen fluoride) 570.3
  formed: C-F in CCCNS(=O)(=O)CF 456.7, N-H in O=[NH+][O-] 294.5